Effects of one substituent (calculated, isolated molecules, 298.15 K, from a machine-learned potential, ±0.5 kcal/mol):

Bond dissociation enthalpy:

{"substituent": "methylsulfinyl", "molecule": "CS(=O)C(CO)CO", "product": "CS(=O)C([CH]O)CO + [H]", "bond_dissociation_enthalpy_kcal_per_mol": 93.2}
{"substituent": "phenyl", "molecule": "OCC(CO)c1ccccc1", "product": "O[CH]C(CO)c1ccccc1 + [H]", "bond_dissociation_enthalpy_kcal_per_mol": 93.2}
{"substituent": "propargyl", "molecule": "C#CCC(CO)CO", "product": "C#CCC([CH]O)CO + [H]", "bond_dissociation_enthalpy_kcal_per_mol": 94.2}
{"substituent": "vinyl", "molecule": "C=CC(CO)CO", "product": "C=CC([CH]O)CO + [H]", "bond_dissociation_enthalpy_kcal_per_mol": 94.5}
{"substituent": "methoxymethyl", "molecule": "COCC(CO)CO", "product": "COCC([CH]O)CO + [H]", "bond_dissociation_enthalpy_kcal_per_mol": 94.6}

{"substituent": "H", "molecule": "ClC1C=CC1", "product": "ClC1[C]=CC1 + [H]", "bond_dissociation_enthalpy_kcal_per_mol": 113.6}
{"substituent": "4-pyridyl", "molecule": "ClC1C=C(c2ccncc2)C1", "product": "ClC1[C]=C(c2ccncc2)C1 + [H]", "bond_dissociation_enthalpy_kcal_per_mol": 113.7}
{"substituent": "propargyl", "molecule": "C#CCC1=CC(Cl)C1", "product": "C#CCC1=[C]C(Cl)C1 + [H]", "bond_dissociation_enthalpy_kcal_per_mol": 113.9}
{"substituent": "mercapto", "molecule": "SC1=CC(Cl)C1", "product": "SC1=[C]C(Cl)C1 + [H]", "bond_dissociation_enthalpy_kcal_per_mol": 114.9}
{"substituent": "trifluoromethyl", "molecule": "FC(F)(F)C1=CC(Cl)C1", "product": "FC(F)(F)C1=[C]C(Cl)C1 + [H]", "bond_dissociation_enthalpy_kcal_per_mol": 115.3}

Deprotonation enthalpy:

{"substituent": "formyl", "molecule": "O=CCSCF", "product": "O=C[CH-]SCF", "deprotonation_enthalpy_kcal_per_mol": 348.1}
{"substituent": "methylsulfonyl", "molecule": "CS(=O)(=O)CSCF", "product": "CS(=O)(=O)[CH-]SCF", "deprotonation_enthalpy_kcal_per_mol": 350.0}
{"substituent": "carboxy", "molecule": "O=C(O)CSCF", "product": "O=C(O)[CH-]SCF", "deprotonation_enthalpy_kcal_per_mol": 351.3}
{"substituent": "cyano", "molecule": "N#CCSCF", "product": "N#C[CH-]SCF", "deprotonation_enthalpy_kcal_per_mol": 351.9}
{"substituent": "methoxycarbonyl", "molecule": "COC(=O)CSCF", "product": "COC(=O)[CH-]SCF", "deprotonation_enthalpy_kcal_per_mol": 354.4}